**Calculated conformers (gas phase, atoms numbered as in the SMILES, hydrogens last, from a machine-learned potential, ±0.4 kJ/mol)**

**CC(=O)NN1CCC(S(C)(=O)=O)CC1**

| conformer | shape | ΔE (kJ/mol) |
| --- | --- | --- |
| 1 | C1-C2-N4-N5 177°; C2-N4-N5-C6 65°; C7-C8-S9-C10 -63°; N4 on N5 equatorial; S9 on C8 equatorial | 0.0 |
| 2 | C1-C2-N4-N5 -177°; C2-N4-N5-C6 -65°; C7-C8-S9-C10 -64°; N4 on N5 equatorial; S9 on C8 equatorial | 1.3 |
| 3 | C1-C2-N4-N5 1°; C2-N4-N5-C6 117°; C7-C8-S9-C10 176°; N4 on N5 equatorial; S9 on C8 equatorial | 2.0 |
| 4 | C1-C2-N4-N5 1°; C2-N4-N5-C6 -119°; C7-C8-S9-C10 64°; N4 on N5 equatorial; S9 on C8 equatorial | 2.7 |
| 5 | C1-C2-N4-N5 175°; C2-N4-N5-C6 151°; C7-C8-S9-C10 -66°; N4 on N5 equatorial; S9 on C8 equatorial | 9.2 |

**NCc1ncccc1C(N)=O**

| conformer | shape | ΔE (kJ/mol) |
| --- | --- | --- |
| 1 | H12-N1-C2-C3 -58°; N1-C2-C3-N4 98°; C7-C8-C9-N10 -147°; C8-C9-N10-H19 4°; hydrogen bond N10-H···N1 1.99 Å | 0.0 |
| 2 | H12-N1-C2-C3 -55°; N1-C2-C3-N4 93°; C7-C8-C9-N10 41°; C8-C9-N10-H19 174°; hydrogen bond N1-H···O11 2.29 Å | 14.3 |
| 3 | H12-N1-C2-C3 163°; N1-C2-C3-N4 118°; C7-C8-C9-N10 -49°; C8-C9-N10-H19 -26° | 19.3 |
| 4 | H12-N1-C2-C3 48°; N1-C2-C3-N4 -23°; C7-C8-C9-N10 39°; C8-C9-N10-H19 174° | 20.5 |
| 5 | H12-N1-C2-C3 47°; N1-C2-C3-N4 -31°; C7-C8-C9-N10 39°; C8-C9-N10-H19 174° | 21.3 |

**CC(=O)c1ncc(CN)cn1**

| conformer | shape | ΔE (kJ/mol) |
| --- | --- | --- |
| 1 | C1-C2-C4-N5 1°; C6-C7-C8-N9 48°; C7-C8-N9-H18 68° | 0.0 |
| 2 | C1-C2-C4-N5 -179°; C6-C7-C8-N9 -89°; C7-C8-N9-H18 -58° | 2.2 |